## Conformers of CS[C@]1(CN)CCCSC1, computed (isolated molecules, atoms numbered as in the SMILES, hydrogens last, ±0.004 eV)

conformer: shape | ΔE (eV)
- 1: C1-S2-C3-C4 -93°; S2-C3-C4-N5 59°; C3-C4-N5-H16 -76°; S2 on C3 axial; C4 on C3 equatorial | 0.000
- 2: C1-S2-C3-C4 -77°; S2-C3-C4-N5 -59°; C3-C4-N5-H16 51°; S2 on C3 axial; C4 on C3 equatorial | 0.002
- 3: C1-S2-C3-C4 -95°; S2-C3-C4-N5 58°; C3-C4-N5-H16 -59°; S2 on C3 axial; C4 on C3 equatorial | 0.048
- 4: C1-S2-C3-C4 90°; S2-C3-C4-N5 -59°; C3-C4-N5-H16 -166°; S2 on C3 axial; C4 on C3 equatorial | 0.078
- 5: C1-S2-C3-C4 73°; S2-C3-C4-N5 -180°; C3-C4-N5-H16 -157°; S2 on C3 axial; C4 on C3 equatorial | 0.089